Effects of one substituent (computed, isolated molecules):

Length of the C#C bond

substituent,molecule,length of the C#C bond (Å)
acetoxy,CC(=O)OC#CCc1ccncc1,1.200
H,C#CCc1ccncc1,1.205
acetamido,CC(=O)NC#CCc1ccncc1,1.205
amino,NC#CCc1ccncc1,1.206
4-methoxyphenyl,COc1ccc(C#CCc2ccncc2)cc1,1.209
methylthio,CSC#CCc1ccncc1,1.211

Length of the C=O bond

substituent,molecule,length of the C=O bond (Å)
bromo,O=C(NCBr)c1cccc(C(F)(F)F)c1,1.214
cyano,N#CCNC(=O)c1cccc(C(F)(F)F)c1,1.215
acetoxy,CC(=O)OCNC(=O)c1cccc(C(F)(F)F)c1,1.216
methylthio,CSCNC(=O)c1cccc(C(F)(F)F)c1,1.219
dimethylamino,CN(C)CNC(=O)c1cccc(C(F)(F)F)c1,1.219
tert-butyl,CC(C)(C)CNC(=O)c1cccc(C(F)(F)F)c1,1.220
cyclopropyl,O=C(NCC1CC1)c1cccc(C(F)(F)F)c1,1.220
carboxy,O=C(O)CNC(=O)c1cccc(C(F)(F)F)c1,1.221
methoxycarbonyl,COC(=O)CNC(=O)c1cccc(C(F)(F)F)c1,1.221
aminomethyl,NCCNC(=O)c1cccc(C(F)(F)F)c1,1.222
amino,NCNC(=O)c1cccc(C(F)(F)F)c1,1.222
hydroxy,O=C(NCO)c1cccc(C(F)(F)F)c1,1.222